## Vibrations (computed, isolated molecules, harmonic)

### O=C[C@@H]1CO[C@@H](Cl)C1, C5H7ClO2

Frequencies (harmonic, cm-1): 28, 81, 169, 209, 352, 383, 411, 620, 667, 697, 762, 834, 935, 938, 975, 987, 1006, 1072, 1137, 1141, 1207, 1240, 1254, 1288, 1319, 1342, 1366, 1394, 1423, 1496, 1522, 1786, 2925, 3058, 3075, 3086, 3123, 3158, 3170
Zero-point energy: 308.8 kJ/mol
Entropy at 298.15 K (vibrations below 60 cm^-1 counted as 60): 367.3 J/(mol K)
Rotational constants (GHz): 4.278, 1.013, 0.947

### C[Si](C)(C)[C@@H]1CSC[C@@]23[C@H](NS[C@@H]2[N+](=O)[O-])SC[C@@H]13, C11H20N2O2S3Si

Frequencies (harmonic, cm-1): 36, 48, 53, 82, 106, 118, 129, 138, 149, 158, 161, 175, 180, 195, 205, 223, 228, 239, 245, 287, 321, 331, 350, 366, 394, 414, 445, 497, 550, 575, 602, 614, 625, 680, 688, 695, 703, 703, 706, 738, 749, 757, 761, 776, 796, 802, 857, 862, 871, 885, 890, 920, 945, 961, 1000, 1008, 1050, 1054, 1070, 1117, 1135, 1142, 1162, 1186, 1193, 1203, 1247, 1258, 1283, 1287, 1292, 1293, 1301, 1301, 1319, 1338, 1353, 1390, 1400, 1437, 1443, 1458, 1459, 1461, 1470, 1471, 1474, 1478, 1486, 1488, 1608, 2995, 3026, 3027, 3029, 3031, 3040, 3043, 3065, 3087, 3102, 3107, 3107, 3107, 3109, 3111, 3111, 3122, 3147, 3152, 3463
Zero-point energy: 814.0 kJ/mol
Entropy at 298.15 K (vibrations below 60 cm^-1 counted as 60): 623.6 J/(mol K)
Rotational constants (GHz): 0.398, 0.214, 0.206

### C[Si](C)(C)[C@@H]1CSC[C@]23[C@@H]([N+](=O)[O-])SN[C@H]2SC[C@@H]13, C11H20N2O2S3Si

Frequencies (harmonic, cm-1): 28, 44, 54, 86, 103, 121, 130, 138, 146, 162, 166, 176, 191, 207, 212, 223, 237, 249, 266, 289, 319, 330, 332, 362, 386, 417, 455, 471, 533, 576, 617, 643, 665, 681, 698, 700, 712, 726, 743, 744, 757, 759, 771, 804, 806, 831, 849, 859, 862, 868, 876, 885, 930, 944, 975, 1015, 1028, 1058, 1073, 1080, 1104, 1138, 1156, 1182, 1196, 1208, 1237, 1258, 1267, 1283, 1290, 1293, 1298, 1301, 1308, 1317, 1332, 1380, 1387, 1390, 1423, 1457, 1459, 1461, 1465, 1471, 1472, 1476, 1478, 1504, 1600, 2984, 3025, 3026, 3027, 3030, 3044, 3052, 3078, 3090, 3105, 3106, 3107, 3108, 3108, 3111, 3114, 3126, 3137, 3149, 3496
Zero-point energy: 813.4 kJ/mol
Entropy at 298.15 K (vibrations below 60 cm^-1 counted as 60): 620.4 J/(mol K)
Rotational constants (GHz): 0.413, 0.224, 0.204

### FC(F)(F)O[C@@H]1Cc2ccccc21, C9H7F3O

Frequencies (harmonic, cm-1): 35, 56, 87, 152, 206, 267, 310, 396, 432, 446, 468, 518, 579, 610, 646, 648, 688, 723, 759, 819, 824, 886, 900, 938, 962, 1004, 1019, 1029, 1082, 1112, 1146, 1163, 1171, 1185, 1219, 1232, 1246, 1269, 1313, 1317, 1360, 1398, 1476, 1496, 1498, 1646, 1650, 3076, 3096, 3135, 3181, 3193, 3204, 3211
Zero-point energy: 379.7 kJ/mol
Entropy at 298.15 K (vibrations below 60 cm^-1 counted as 60): 424.0 J/(mol K)
Rotational constants (GHz): 1.910, 0.479, 0.418

### CC(=O)/C=C\N(C)C, C6H11NO

Frequencies (harmonic, cm-1): 55, 72, 83, 114, 206, 211, 242, 290, 331, 409, 443, 551, 614, 743, 756, 804, 926, 962, 992, 1044, 1097, 1109, 1133, 1171, 1216, 1243, 1304, 1386, 1427, 1458, 1467, 1474, 1485, 1487, 1487, 1501, 1516, 1546, 1642, 1717, 3024, 3042, 3042, 3083, 3112, 3124, 3133, 3136, 3141, 3161, 3186
Zero-point energy: 430.0 kJ/mol
Entropy at 298.15 K (vibrations below 60 cm^-1 counted as 60): 406.0 J/(mol K)
Rotational constants (GHz): 4.705, 1.182, 1.023

### C=CC[C@@H]1C(=O)OC[C@@H]1SC, C8H12O2S

Frequencies (harmonic, cm-1): 66, 74, 92, 95, 170, 190, 195, 226, 251, 291, 358, 412, 454, 533, 582, 637, 671, 720, 737, 764, 864, 907, 932, 944, 963, 977, 989, 1014, 1023, 1062, 1082, 1116, 1152, 1195, 1220, 1236, 1251, 1283, 1306, 1324, 1336, 1369, 1380, 1398, 1459, 1480, 1483, 1491, 1525, 1696, 1846, 2998, 3047, 3051, 3051, 3102, 3103, 3134, 3136, 3137, 3148, 3148, 3239
Zero-point energy: 497.1 kJ/mol
Entropy at 298.15 K (vibrations below 60 cm^-1 counted as 60): 445.2 J/(mol K)
Rotational constants (GHz): 1.218, 0.852, 0.648